Calculated tautomeric equilibria (isolated molecules, 298.15 K, from a machine-learned potential, ±0.3 kcal/mol)

{"tautomer_a": "C=Cc1ncn[nH]1", "tautomer_b": "CC=C1N=CN=N1", "delta_h_a_to_b_kcal_per_mol": 21.2, "delta_g_a_to_b_kcal_per_mol": 21.0, "b_at_equilibrium": "<1"}
{"tautomer_a": "C=Cc1ncn[nH]1", "tautomer_b": "C=Cc1nnc[nH]1", "delta_h_a_to_b_kcal_per_mol": 5.7, "delta_g_a_to_b_kcal_per_mol": 5.5, "b_at_equilibrium": "<1"}
{"tautomer_a": "C=Cc1ncn[nH]1", "tautomer_b": "C=Cc1nc[nH]n1", "delta_h_a_to_b_kcal_per_mol": -0.3, "delta_g_a_to_b_kcal_per_mol": -0.2, "b_at_equilibrium": 58}
{"tautomer_a": "Oc1ncsn1", "tautomer_b": "O=c1ncs[nH]1", "delta_h_a_to_b_kcal_per_mol": 5.6, "delta_g_a_to_b_kcal_per_mol": 4.5, "b_at_equilibrium": "<1"}
{"tautomer_a": "COCC(=O)CCC=O", "tautomer_b": "COCC(=O)CC=CO", "delta_h_a_to_b_kcal_per_mol": 7.2, "delta_g_a_to_b_kcal_per_mol": 8.5, "b_at_equilibrium": "<1"}
{"tautomer_a": "COCC(=O)CCC=O", "tautomer_b": "COC=C(O)CC=CO", "delta_h_a_to_b_kcal_per_mol": 15.5, "delta_g_a_to_b_kcal_per_mol": 16.3, "b_at_equilibrium": "<1"}
{"tautomer_a": "COCC(=O)CCC=O", "tautomer_b": "COCC(O)=CCC=O", "delta_h_a_to_b_kcal_per_mol": 9.3, "delta_g_a_to_b_kcal_per_mol": 9.7, "b_at_equilibrium": "<1"}
{"tautomer_a": "COCC(=O)CCC=O", "tautomer_b": "COCC(O)=CC=CO", "delta_h_a_to_b_kcal_per_mol": 12.8, "delta_g_a_to_b_kcal_per_mol": 13.9, "b_at_equilibrium": "<1"}
{"tautomer_a": "CC(=O)NC(C)CBr", "tautomer_b": "C=C(O)NC(C)CBr", "delta_h_a_to_b_kcal_per_mol": 25.4, "delta_g_a_to_b_kcal_per_mol": 26.0, "b_at_equilibrium": "<1"}
{"tautomer_a": "CC(=O)NC(C)CBr", "tautomer_b": "CC(O)=NC(C)CBr", "delta_h_a_to_b_kcal_per_mol": 12.9, "delta_g_a_to_b_kcal_per_mol": 13.0, "b_at_equilibrium": "<1"}
{"tautomer_a": "CC(=S)OCS(C)(=O)=O", "tautomer_b": "C=C(S)OCS(C)(=O)=O", "delta_h_a_to_b_kcal_per_mol": 13.7, "delta_g_a_to_b_kcal_per_mol": 14.0, "b_at_equilibrium": "<1"}
{"tautomer_a": "O=C(O)CC=[O+][O-]", "tautomer_b": "O=C(O)C=C[OH+][O-]", "delta_h_a_to_b_kcal_per_mol": 21.6, "delta_g_a_to_b_kcal_per_mol": 21.0, "b_at_equilibrium": "<1"}
{"tautomer_a": "O=C(O)CC=[O+][O-]", "tautomer_b": "[O-][O+]=CC=C(O)O", "delta_h_a_to_b_kcal_per_mol": 15.9, "delta_g_a_to_b_kcal_per_mol": 15.4, "b_at_equilibrium": "<1"}
{"tautomer_a": "CC(=O)NC1C=N1", "tautomer_b": "C=C(O)NC1C=N1", "delta_h_a_to_b_kcal_per_mol": 25.0, "delta_g_a_to_b_kcal_per_mol": 25.6, "b_at_equilibrium": "<1"}
{"tautomer_a": "CC(=O)NC1C=N1", "tautomer_b": "CC(O)=NC1C=N1", "delta_h_a_to_b_kcal_per_mol": 10.9, "delta_g_a_to_b_kcal_per_mol": 11.6, "b_at_equilibrium": "<1"}